Computed forces (±0.2 kcal/mol/Å), one bond to hydrogen stretched or pressed. Atoms in the order of the SMILES, hydrogens last

molecule	bond	relaxed length (Å)	length (Å)	force on H, away from its neighbour (kcal/mol/Å)	energy above the relaxed shape (kcal/mol)
C=C(/C=C/c1ccc(N)cc1)CO	C1–H14	1.082	1.406	-110.0	24.1
CO[C@@H](N)CC#N	C3–H11	1.095	1.314	-85.8	11.6
CN(C)[C@@H]1C(=O)OC[C@@H]1N(C)C	C1–H15	1.096	0.964	142.2	8.2